## Length of the C=O bond by substituent (computed, gas phase)

{"substituent": "cyano", "molecule": "CCCOC(=O)c1cccc(C#N)c1", "length_of_the_c_o_bond_angstrom": 1.206}
{"substituent": "methylsulfonyl", "molecule": "CCCOC(=O)c1cccc(S(C)(=O)=O)c1", "length_of_the_c_o_bond_angstrom": 1.206}
{"substituent": "formyl", "molecule": "CCCOC(=O)c1cccc(C=O)c1", "length_of_the_c_o_bond_angstrom": 1.207}
{"substituent": "carboxy", "molecule": "CCCOC(=O)c1cccc(C(=O)O)c1", "length_of_the_c_o_bond_angstrom": 1.207}
{"substituent": "phenyl", "molecule": "CCCOC(=O)c1cccc(-c2ccccc2)c1", "length_of_the_c_o_bond_angstrom": 1.207}
{"substituent": "methyl", "molecule": "CCCOC(=O)c1cccc(C)c1", "length_of_the_c_o_bond_angstrom": 1.207}
{"substituent": "ethyl", "molecule": "CCCOC(=O)c1cccc(CC)c1", "length_of_the_c_o_bond_angstrom": 1.207}
{"substituent": "tert-butyl", "molecule": "CCCOC(=O)c1cccc(C(C)(C)C)c1", "length_of_the_c_o_bond_angstrom": 1.207}
{"substituent": "isopropyl", "molecule": "CCCOC(=O)c1cccc(C(C)C)c1", "length_of_the_c_o_bond_angstrom": 1.207}
{"substituent": "acetamido", "molecule": "CCCOC(=O)c1cccc(NC(C)=O)c1", "length_of_the_c_o_bond_angstrom": 1.208}
{"substituent": "hydroxy", "molecule": "CCCOC(=O)c1cccc(O)c1", "length_of_the_c_o_bond_angstrom": 1.208}
{"substituent": "methoxy", "molecule": "CCCOC(=O)c1cccc(OC)c1", "length_of_the_c_o_bond_angstrom": 1.208}